Geometry of CC(C)(C)[C@H]1CC[C@@H](c2cccs2)C1, C13H20S (calculated, isolated molecules, Å, at the energy minimum):

Rotational constants (GHz): 1.465, 0.304, 0.293

34
CC(C)(C)[C@H]1CC[C@@H](c2cccs2)C1
H 0.86 3.54 -1.61
H 1.17 -0.20 2.07
H 1.07 -4.91 3.26
H 1.79 -0.56 -0.27
C -0.48 -4.42 1.85
C 0.47 1.20 -0.24
H -1.37 2.13 0.58
C 0.96 1.05 -2.69
H 0.02 2.22 1.63
H 1.40 1.75 -0.11
H -1.17 0.37 2.63
C -1.42 0.97 -1.95
C -0.04 1.57 -1.65
H -1.70 -0.22 1.06
H 0.12 -0.91 -0.69
C 0.76 -0.30 -0.04
H 1.96 1.44 -2.50
S -1.00 -3.01 1.02
C -0.50 1.58 0.92
H -2.17 1.33 -1.25
C 0.59 -4.16 2.65
C 0.38 -0.60 1.41
C 1.00 -2.80 2.58
H -1.00 -5.35 1.71
H 1.01 -0.03 -2.69
C 0.24 -2.04 1.74
H 0.66 1.37 -3.69
H -0.47 3.38 -2.77
C -0.12 3.09 -1.77
H -1.73 1.25 -2.95
H -0.82 3.51 -1.05
H -1.41 -0.12 -1.90
H 1.83 -2.39 3.14
C -0.87 0.26 1.59